Electron affinities of radicals, computed (isolated molecules, 298.15 K, ±0.5 kcal/mol)

radical: anion, electron affinity (kcal/mol)
- [C]#CC1OCOO1: [C-]#CC1OCOO1, 81.9
- [C]#Cc1cncc(F)c1: [C-]#Cc1cncc(F)c1, 83.2